Electron affinities of radicals (computed, isolated molecules, 298.15 K, ±0.5 kcal/mol)

radical: anion; electron affinity (kcal/mol)
- [O]C1CCCC1[N+](=O)[O-]: O=[N+]([O-])C1CCCC1[O-]; 63.0